Vibrations (calculated, isolated molecules, harmonic):

**CC(C)[C@@H]1C[C@@H]2CNC[C@H](OC(=O)c3cnncn3)[C@@H]2O1, C14H20N4O3**

Harmonic vibrations (cm^-1): 22, 32, 43, 53, 69, 72, 104, 146, 157, 186, 212, 226, 240, 253, 286, 300, 322, 340, 357, 364, 398, 419, 438, 447, 471, 487, 511, 603, 636, 660, 698, 739, 746, 760, 813, 821, 825, 840, 869, 897, 906, 922, 932, 944, 949, 962, 975, 989, 989, 1001, 1022, 1036, 1065, 1070, 1088, 1123, 1126, 1127, 1142, 1166, 1177, 1186, 1192, 1205, 1222, 1258, 1265, 1269, 1302, 1310, 1322, 1324, 1342, 1354, 1357, 1362, 1367, 1369, 1382, 1400, 1403, 1408, 1416, 1417, 1425, 1472, 1483, 1494, 1496, 1497, 1501, 1505, 1511, 1521, 1566, 1600, 1779, 2976, 3021, 3026, 3028, 3029, 3038, 3042, 3058, 3060, 3089, 3096, 3103, 3103, 3106, 3111, 3117, 3130, 3208, 3224, 3519
Zero-point energy: 902.8 kJ/mol
Entropy at 298.15 K (vibrations below 60 cm^-1 counted as 60): 587.9 J/(mol K)
Rotational constants (GHz): 0.420, 0.261, 0.200

**CC(C)[C@@H]1C[C@H]2CNC[C@@H](OC(=O)c3cnncn3)[C@H]2O1, C14H20N4O3**

Harmonic vibrations (cm^-1): 16, 20, 38, 55, 67, 81, 114, 141, 144, 181, 206, 223, 237, 246, 281, 290, 336, 353, 361, 362, 376, 401, 421, 443, 463, 470, 515, 597, 655, 663, 695, 713, 743, 752, 795, 823, 831, 877, 888, 904, 924, 933, 944, 952, 965, 974, 990, 994, 1003, 1006, 1022, 1045, 1053, 1067, 1079, 1108, 1124, 1148, 1160, 1162, 1185, 1187, 1195, 1209, 1212, 1238, 1258, 1279, 1300, 1302, 1311, 1324, 1326, 1335, 1347, 1354, 1359, 1367, 1379, 1399, 1405, 1410, 1418, 1422, 1443, 1473, 1487, 1495, 1496, 1500, 1504, 1511, 1513, 1520, 1572, 1590, 1808, 2956, 2984, 3000, 3018, 3020, 3028, 3032, 3048, 3080, 3093, 3095, 3099, 3104, 3106, 3107, 3117, 3133, 3209, 3224, 3550
Zero-point energy: 902.4 kJ/mol
Entropy at 298.15 K (vibrations below 60 cm^-1 counted as 60): 590.8 J/(mol K)
Rotational constants (GHz): 0.464, 0.193, 0.155